**Effects of one substituent (calculated, isolated molecules, 298.15 K, ±2 kJ/mol)**

Bond dissociation enthalpy

| substituent | molecule | product | bond dissociation enthalpy (kJ/mol) |
| --- | --- | --- | --- |
| phenyl | FC(COc1ccccc1)c1ccccc1 | [F] + [CH](COc1ccccc1)c1ccccc1 | 426.4 |
| H | FCCOc1ccccc1 | [F] + [CH2]COc1ccccc1 | 469.7 |
| amino | NC(F)COc1ccccc1 | N[CH]COc1ccccc1 + [F] | 474.3 |
| carboxymethyl | O=C(O)CC(F)COc1ccccc1 | O=C(O)C[CH]COc1ccccc1 + [F] | 474.8 |
| cyclobutyl | FC(COc1ccccc1)C1CCC1 | [F] + [CH](COc1ccccc1)C1CCC1 | 477.7 |

Deprotonation enthalpy

| substituent | molecule | product | deprotonation enthalpy (kJ/mol) |
| --- | --- | --- | --- |
| 2-thienyl | O=C(CB(O)O)NCc1cccs1 | O=C(CB(O)O)[N-]Cc1cccs1 | 1440.4 |
| phenyl | O=C(CB(O)O)NCc1ccccc1 | O=C(CB(O)O)[N-]Cc1ccccc1 | 1444.5 |
| fluoromethyl | O=C(CB(O)O)NCCF | O=C(CB(O)O)[N-]CCF | 1448.2 |
| H | CNC(=O)CB(O)O | C[N-]C(=O)CB(O)O | 1461.9 |
| methoxymethyl | COCCNC(=O)CB(O)O | COCC[N-]C(=O)CB(O)O | 1464.6 |